## Reaction enthalpies from bond strengths, computed (gas phase, 298.15 K, bond dissociation enthalpies in kJ/mol, machine-learned potential, ±3 kJ/mol)

COC(=O)CC(=O)c1cccc(OC(C)=O)c1 + [H][H] (hydrogen) → CC(=O)O (acetic acid) + COC(=O)CC(=O)c1ccccc1
Broken: O-C in COC(=O)CC(=O)c1cccc(OC(C)=O)c1 418.1, H-H in [H][H] (hydrogen) 435.4
Formed: O-H in CC(=O)O (acetic acid) 457.3, C-H in COC(=O)CC(=O)c1ccccc1 472.0
ΔH = 853.5 - 929.3 = -75.8 kJ/mol